Computed reaction thermochemistry (isolated molecules, 298.15 K, machine-learned potential, ±0.7 kcal/mol)

reaction	type	reaction enthalpy (kcal/mol)	Gibbs energy of reaction (kcal/mol)
COCOCS + ClCl = COCOC(S)Cl + Cl	chlorination of a saturated carbon	-28.7	-28.3
COCOCS + ClCl = COC(Cl)OCS + Cl	chlorination of a saturated carbon	-31.7	-31.0
COCOCc1ccc(C#N)cc1 + O[N+](=O)[O-] = COCOCc1ccc(C#N)cc1[N+](=O)[O-] + O	nitration of the aromatic ring with nitric acid	-26.4	-24.5
COCOCc1ccc(C#N)cc1 + ClCl = COCOCc1ccc(C#N)cc1Cl + Cl	chlorination of the aromatic ring	-28.3	-27.6
COCOCc1ccc(C#N)cc1 + ClCl = COCOCc1ccc(C#N)c(Cl)c1 + Cl	chlorination of the aromatic ring	-27.3	-26.6
COCOCc1ccc(C#N)cc1 + ClCl = COC(Cl)OCc1ccc(C#N)cc1 + Cl	chlorination of a saturated carbon	-33.5	-32.6
COCOCc1ccc(C(F)(F)F)cc1 + O[N+](=O)[O-] = COCOCc1ccc(C(F)(F)F)cc1[N+](=O)[O-] + O	nitration of the aromatic ring with nitric acid	-27.0	-25.1
COCOCc1ccc(C(F)(F)F)cc1 + O[N+](=O)[O-] = COCOCc1ccc(C(F)(F)F)c([N+](=O)[O-])c1 + O	nitration of the aromatic ring with nitric acid	-21.9	-20.0
COCOCc1ccc(C(F)(F)F)cc1 + ClCl = COC(Cl)OCc1ccc(C(F)(F)F)cc1 + Cl	chlorination of a saturated carbon	-33.2	-32.4
COCOCc1ccc(C(F)(F)F)cc1 + C = COCOCc1ccc(C)cc1 + FC(F)F	exchange of groups with methane	5.4	2.8
CP(C)COCOCC(=O)O + ClCl = CP(C)COCOC(Cl)C(=O)O + Cl	chlorination of a saturated carbon	-25.8	-24.7
CP(C)COCOCC(=O)O = COCOCP(C)C + O=C=O	loss of carbon dioxide	-7.3	-18.4
CP(C)COCOCC(=O)O + CN = CNC(=O)COCOCP(C)C + O	condensation of the acid with methylamine	-7.9	-7.4
CP(C)COCOCC(=O)O + ClCl = CP(C)C(Cl)OCOCC(=O)O + Cl	chlorination of a saturated carbon	-29.6	-28.6
CP(C)COCOCC=O + NO = CP(C)COCOCC=NO + O	oxime formation	-13.2	-11.9
CP(C)COCOCC=O + C = C=O + CCOCOCP(C)C	exchange of groups with methane	10.3	8.3
CP(C)COCOCC=O + ClCl = CP(CCl)COCOCC=O + Cl	chlorination of a saturated carbon	-26.4	-25.3
CP(C)COCOCC=O + CN = CN=CCOCOCP(C)C + O	imine formation with methylamine	-3.9	-3.0
CP(C)COCOCCO + C = CCO + COCOCP(C)C	exchange of groups with methane	6.6	3.9
CP(C)COCOCCO + C = CCOCOCP(C)C + CO	exchange of groups with methane	8.9	6.3
CP(C)COCOCCO = CP(C)COCOCC=O + [H][H]	loss of hydrogen from the alcohol	20.3	11.7
CP(C)COCOCCO + ClCl = CP(C)COCOC(Cl)CO + Cl	chlorination of a saturated carbon	-30.8	-30.0